**Cross cut from zinc oxide, Zn12O12, heated, 1.5 ps at each temperature, computed**

temperature (K)	bonds left from before heating	pieces	outcome
300	91%	1	bends but holds
700	84%	1	rearranges
1100	84%	1	rearranges
1600	81%	1	rearranges
2200	69%	1	loses its order and draws into a ball

Relaxed (Å):
O -0.24 -4.05 -1.78
O -0.84 -0.74 -2.16
O -1.36 -1.20 1.22
O 2.85 -1.70 5.34
O 1.57 4.28 0.06
Zn -0.28 -4.24 -0.03
Zn 0.31 -2.30 -1.89
Zn -0.97 -2.49 2.58
Zn 2.57 -2.07 7.07
Zn -2.35 -0.77 -3.06
Zn -0.60 -0.36 -0.29
Zn 1.55 -1.36 4.17
Zn 1.12 2.61 0.41
Zn 3.14 4.81 -0.50
O 0.13 -3.83 1.69
O -3.85 -0.75 -4.00
O 1.32 -1.43 -0.47
O -0.34 -1.25 3.89
O 0.18 1.11 0.83
O 4.69 5.44 -1.09
Zn 1.32 -2.38 1.21
Zn -0.18 -0.05 2.38
O 1.84 -0.88 2.23
Zn 2.14 0.12 0.56